**Enthalpies of isomers, computed (isolated molecules, 298.15 K)**

**C10H8F3N3O (±0.7 kcal/mol)**

isomer: ΔH relative to the lowest isomer listed (kcal/mol)
- OCCc1ccc2cnnc(C(F)(F)F)c2n1: 7.3
- FC(F)(F)Oc1ccc(Cc2cnn[nH]2)cc1: 4.9
- FC(F)(F)c1n[nH]cc1COc1ccccn1: 0.0

**C12H11N3O2S (±0.3 kcal/mol)**

- NS(=O)(=O)c1cccnc1/N=C\c1ccccc1: 4.6
- NS(=O)(=O)c1cccnc1/N=C/c1ccccc1: 0.0

**C12H15N5O4SSi (±0.3 kcal/mol)**

- C[Si@@](C[N+](=O)[O-])(c1ncns1)[C@@H](NCc1ccccc1)[N+](=O)[O-]: 1.7
- C[Si@@](C[N+](=O)[O-])(c1ncns1)[C@H](NCc1ccccc1)[N+](=O)[O-]: 0.0

**C7H10N2O (±0.5 kcal/mol)**

- CC#CNC(=O)NC1CC1: 12.4
- C#CCNC(=O)NCC=C: 9.7
- C=C(C)NC(=O)NC#CC: 0.0

**C12H10N2O2 (±0.7 kcal/mol)**

- N#C/C=C(/c1ccc([N+](=O)[O-])cc1)C1CC1: 112.6
- C=C/C=N/OC(=O)Cc1ccc(C#N)cc1: 67.3
- COc1ccc(-c2nccc(C=O)n2)cc1: 32.1
- O=C(O)c1cnc(Cc2ccccc2)cn1: 9.2
- O=C(O)Cc1ccnc(-c2ccccc2)n1: 0.0

**C13H19NO (±0.2 kcal/mol)**

- COC/C=C\N(C)CCc1ccccc1: 4.3
- COC/C=C/N(C)CCc1ccccc1: 0.0

**C11H21N5OS (±0.8 kcal/mol)**

- NC[C@@H]1CCCCC[C@@H](CONc2nnns2)C1: 52.1
- C[C@@H]1N[C@H](NN)[C@@H]1[C@@H](O)CC(C)(C)c1cnsn1: 13.3
- CC(C)(C)[C@@H](O[C@@H]1CC[C@H](S)CN1)n1ncnn1: 0.0

**C14H18O2 (±0.3 kcal/mol)**

- C[C@@H]1CC[C@H](C)[C@H]1OC(=O)c1ccccc1: 0.3
- C[C@@H]1CC[C@H](C)[C@@H]1OC(=O)c1ccccc1: 0.2
- C[C@@H]1CC[C@@H](C)C1OC(=O)c1ccccc1: 0.0